Computed bond strengths (isolated molecules, 298.15 K, some bonds left out, machine-learned potential, ±2 kJ/mol):

CC(=O)C1CCNCN1:

bond	radicals formed	bond dissociation enthalpy (kJ/mol)
C-H	CC(=O)C1[CH]CNCN1 + hydrogen atom, [H]	422.2
N-H	CC(=O)C1CC[N]CN1 + hydrogen atom, [H]	402.5
N-H	CC(=O)C1CCNC[N]1 + hydrogen atom, [H]	399.1
C-H	[CH2]C(=O)C1CCNCN1 + hydrogen atom, [H]	399.0
C-H	CC(=O)C1C[CH]NCN1 + hydrogen atom, [H]	385.6
C-H	CC(=O)C1CCN[CH]N1 + hydrogen atom, [H]	385.4
C-C	methyl radical, [CH3] + O=[C]C1CCNCN1	354.0
C-C	acetyl radical, C[C]=O + [CH]1CCNCN1	316.9

CC(=O)C1CCNN1:

bond	radicals formed	bond dissociation enthalpy (kJ/mol)
C-H	CC(=O)C1[CH]CNN1 + hydrogen atom, [H]	412.3
C-H	[CH2]C(=O)C1CCNN1 + hydrogen atom, [H]	402.9
C-H	CC(=O)C1C[CH]NN1 + hydrogen atom, [H]	399.8
C-C	methyl radical, [CH3] + O=[C]C1CCNN1	357.4
C-H	CC(=O)[C]1CCNN1 + hydrogen atom, [H]	336.5
N-H	CC(=O)C1CC[N]N1 + hydrogen atom, [H]	327.7
C-C	acetyl radical, C[C]=O + [CH]1CCNN1	326.0
N-H	CC(=O)C1CCN[N]1 + hydrogen atom, [H]	323.0

CC(=O)C1CCSC1:

bond	radicals formed	bond dissociation enthalpy (kJ/mol)
C-H	CC(=O)C1[CH]CSC1 + hydrogen atom, [H]	415.7
C-H	[CH2]C(=O)C1CCSC1 + hydrogen atom, [H]	404.0
C-H	CC(=O)C1C[CH]SC1 + hydrogen atom, [H]	384.5
C-H	CC(=O)C1[CH]SCC1 + hydrogen atom, [H]	376.9
C-H	CC(=O)[C]1CCSC1 + hydrogen atom, [H]	371.3
C-C	methyl radical, [CH3] + O=[C]C1CCSC1	354.8
C-C	acetyl radical, C[C]=O + [CH]1CCSC1	340.2

CC(=O)C1CCSCC1:

bond	radicals formed	bond dissociation enthalpy (kJ/mol)
C-H	CC(=O)C1[CH]CSCC1 + hydrogen atom, [H]	411.3
C-H	[CH2]C(=O)C1CCSCC1 + hydrogen atom, [H]	401.2
C-H	CC(=O)C1C[CH]SCC1 + hydrogen atom, [H]	390.0
C-H	CC(=O)[C]1CCSCC1 + hydrogen atom, [H]	371.2
C-C	methyl radical, [CH3] + O=[C]C1CCSCC1	350.7
C-C	acetyl radical, C[C]=O + [CH]1CCSCC1	341.9